Isomers, computed (isolated molecules, 298.15 K):

**C3H5F3S (±0.3 kcal/mol)**

isomer            ΔH relative to the lowest isomer listed (kcal/mol)
FCSCC(F)F         17.7
FC(F)C[C@@H](F)S  12.7
CSCC(F)(F)F       3.3
FC(F)(F)CCS       0.0

**C8H15NO2 (±0.2 kcal/mol)**

isomer                        ΔH relative to the lowest isomer listed (kcal/mol)
CC[C@@H]1C(=O)OC[C@H]1N(C)C   0.1
CC[C@@H]1C(=O)OC[C@@H]1N(C)C  0.0

**C12H11BrN4 (±0.3 kcal/mol)**

isomer                         ΔH relative to the lowest isomer listed (kcal/mol)
NCc1ncc(/C=N\c2ccccc2)c(Br)n1  4.4
NCc1ncc(/C=N/c2ccccc2)c(Br)n1  0.0

**C13H23NO3 (±0.3 kcal/mol)**

isomer                                                 ΔH relative to the lowest isomer listed (kcal/mol)
CC(=O)[C@@H]1[C@@H](C(N)=O)C[C@@H](O)C[C@@H]1C(C)(C)C  3.6
CC(=O)[C@@H]1[C@@H](C(N)=O)C[C@H](O)C[C@@H]1C(C)(C)C   2.3
CC(=O)[C@@H]1[C@H](C(N)=O)C[C@@H](O)C[C@@H]1C(C)(C)C   1.0
CC(=O)[C@@H]1[C@@H](C(N)=O)C[C@@H](O)C[C@H]1C(C)(C)C   0.0

**C6H6F3NO3 (±0.2 kcal/mol)**

isomer                     ΔH relative to the lowest isomer listed (kcal/mol)
O=C(O)C/N=C\C=C/OC(F)(F)F  2.1
O=C(O)C/N=C\C=C\OC(F)(F)F  1.6
O=C(O)C/N=C/C=C\OC(F)(F)F  0.2
O=C(O)C/N=C/C=C/OC(F)(F)F  0.0

**C10H12Cl2O (±0.6 kcal/mol)**

isomer                      ΔH relative to the lowest isomer listed (kcal/mol)
COc1ccc([C@@H](Cl)CCCl)cc1  6.8
OCCC[C@@H](Cl)c1ccc(Cl)cc1  2.0
OC[C@@H](CCl)Cc1ccc(Cl)cc1  0.7
OCC[C@@H](Cl)Cc1ccc(Cl)cc1  0.0